Calculated reaction energies (isolated molecules, 298.15 K, from a machine-learned potential, ±3 kJ/mol):

{"reaction": "C=CCNc1cccc(CN)c1 + Br → CC(Br)CNc1cccc(CN)c1", "type": "addition of hydrogen bromide to the C=C bond", "reaction_enthalpy_kj_per_mol": -86.7, "gibbs_energy_of_reaction_kj_per_mol": -38.9}
{"reaction": "C=CCNc1cccc(CN)c1 + C → C=C + CCNc1cccc(CN)c1", "type": "exchange of groups with methane", "reaction_enthalpy_kj_per_mol": 18.0, "gibbs_energy_of_reaction_kj_per_mol": 14.3}
{"reaction": "C=CCNc1cccc(Cc2ccccc2)c1 + O → CC(O)CNc1cccc(Cc2ccccc2)c1", "type": "addition of water to the C=C bond", "reaction_enthalpy_kj_per_mol": -61.0, "gibbs_energy_of_reaction_kj_per_mol": -13.1}
{"reaction": "C=CCNc1cccc(Cc2ccccc2)c1 + O → OCCCNc1cccc(Cc2ccccc2)c1", "type": "addition of water to the C=C bond", "reaction_enthalpy_kj_per_mol": -42.8, "gibbs_energy_of_reaction_kj_per_mol": 5.7}